Computed proton affinities of O=Cc1ccc2c(C=O)c[nH]c2c1 (isolated molecules, 298.15 K, machine-learned potential, ±2 kJ/mol):

ion formed	atom	proton affinity (kJ/mol)
O=Cc1ccc2c(C=[OH+])c[nH]c2c1	O	884
O=Cc1c[nH]c2cc(C=[OH+])ccc12	O	866